**Isomers, computed (gas phase, 298.15 K)**

C3H6BClO3 (±0.18 kcal/mol)

isomer: enthalpy above the lowest of these (kcal/mol)
OB(O)CO/C=C\Cl: 0.0
OB(O)CO/C=C/Cl: 0.2

C4H4O6 (±0.5 kcal/mol)

O=C(O)C(C(=O)O)C(=O)O: 0.0
O=C(O)CC(=O)OC(=O)O: 8.2

C5H9FOS2 (±0.4 kcal/mol)

CC(=O)CSSCCF: 0.0
CSCOC(=S)CCF: 13.7